Conformers of C[Si](C)(C)[C@H]1[C@H]2CCCN[C@H]2CC[C@@H]1NC(=O)Nc1ccccn1, calculated (gas phase, atoms numbered as in the SMILES, hydrogens last, machine-learned potential, ±0.004 eV):

conformer	shape	relative energy (eV)
1	C1-Si2-C5-C6 150°; C13-C14-N15-C16 101°; C14-N15-C16-O17 6°; N15-C16-N18-C19 5°; C16-N18-C19-C20 179°; Si2 on C5 equatorial; C7 on C6 axial; N10 on C11 equatorial; N15 on C14 equatorial; C5 on C6 equatorial; C12 on C11 axial; hydrogen bond N15-H···N24 1.92 Å	0.000
2	C1-Si2-C5-C6 -87°; C13-C14-N15-C16 94°; C14-N15-C16-O17 10°; N15-C16-N18-C19 -178°; C16-N18-C19-C20 -1°; Si2 on C5 equatorial; C7 on C6 axial; N10 on C11 equatorial; N15 on C14 equatorial; C5 on C6 equatorial; C12 on C11 axial	0.136
3	C1-Si2-C5-C6 151°; C13-C14-N15-C16 109°; C14-N15-C16-O17 162°; N15-C16-N18-C19 172°; C16-N18-C19-C20 1°; Si2 on C5 equatorial; C7 on C6 axial; N10 on C11 equatorial; N15 on C14 equatorial; C5 on C6 equatorial; C12 on C11 axial	0.199
4	C1-Si2-C5-C6 153°; C13-C14-N15-C16 101°; C14-N15-C16-O17 14°; N15-C16-N18-C19 10°; C16-N18-C19-C20 -42°; Si2 on C5 equatorial; C7 on C6 axial; N10 on C11 equatorial; N15 on C14 equatorial; C5 on C6 equatorial; C12 on C11 axial	0.269
5	C1-Si2-C5-C6 151°; C13-C14-N15-C16 -65°; C14-N15-C16-O17 178°; N15-C16-N18-C19 -169°; C16-N18-C19-C20 -7°; Si2 on C5 equatorial; C7 on C6 axial; N10 on C11 equatorial; N15 on C14 equatorial; C5 on C6 equatorial; C12 on C11 axial	0.283